**Computed reaction enthalpies from bond strengths (isolated molecules, 298.15 K, bond dissociation enthalpies in kJ/mol, machine-learned potential, ±2 kJ/mol)**

N#Cc1nnc(N)[nH]1 + OO -> N#CO + Nc1nnc(O)[nH]1; broken C-C in N#Cc1nnc(N)[nH]1 562.8, O-O in OO 209.5; formed C-O in N#CO 491.9, C-O in Nc1nnc(O)[nH]1 498.9; ΔH 772.3 - 990.8 = -218.5 kJ/mol